Bond dissociation enthalpies (computed, gas phase, 298.15 K, ±0.5 kcal/mol):

NCNS(=O)(=O)CO

| bond | radicals formed | bond dissociation enthalpy (kcal/mol) |
| --- | --- | --- |
| C-N | [NH2] (amino radical) + [CH2]NS(=O)(=O)CO | 85.2 |
| C-N | [CH2]N + [NH]S(=O)(=O)CO | 87.3 |
| N-S | [NH]CN + O=[S](=O)CO | 75.3 |
| C-S | NCN[S](=O)=O + [CH2]O | 71.2 |
| C-O | [CH2]S(=O)(=O)NCN + [OH] (hydroxyl radical) | 97.8 |
| N-H | [NH]CNS(=O)(=O)CO + [H] (hydrogen atom) | 101.3 |
| C-H | N[CH]NS(=O)(=O)CO + [H] (hydrogen atom) | 94.3 |
| N-H | NC[N]S(=O)(=O)CO + [H] (hydrogen atom) | 105.5 |
| C-H | NCNS(=O)(=O)[CH]O + [H] (hydrogen atom) | 92.0 |
| O-H | NCNS(=O)(=O)C[O] + [H] (hydrogen atom) | 108.8 |

COC(=O)C1CC1C=O

| bond | radicals formed | bond dissociation enthalpy (kcal/mol) |
| --- | --- | --- |
| C-O | [CH3] (methyl radical) + [O]C(=O)C1CC1C=O | 88.8 |
| C-O | C[O] (methoxy radical) + O=[C]C1CC1C=O | 101.1 |
| C-C | CO[C]=O + O=CC1[CH]C1 | 104.7 |
| C-C | COC(=O)C1[CH]C1 + [CH]=O (formyl radical) | 94.8 |
| C-H | [CH2]OC(=O)C1CC1C=O + [H] (hydrogen atom) | 99.5 |
| C-H | COC(=O)[C]1CC1C=O + [H] (hydrogen atom) | 109.4 |
| C-H | COC(=O)C1[CH]C1C=O + [H] (hydrogen atom) | 111.6 |
| C-H | COC(=O)C1C[C]1C=O + [H] (hydrogen atom) | 106.0 |
| C-H | COC(=O)C1CC1[C]=O + [H] (hydrogen atom) | 90.1 |

CCC=CCC(C)C

| bond | radicals formed | bond dissociation enthalpy (kcal/mol) |
| --- | --- | --- |
| C-C | [CH3] (methyl radical) + [CH2]C=CCC(C)C | 74.9 |
| C-C | [CH2]C (ethyl radical) + [CH]=CCC(C)C | 100.3 |
| C-C | [CH]=CCC + [CH2]C(C)C | 101.5 |
| C-C | [CH2]C=CCC + C[CH]C (isopropyl radical) | 73.4 |
| C-C | C[CH]CC=CCC + [CH3] (methyl radical) | 88.9 |
| C-H | [CH2]CC=CCC(C)C + [H] (hydrogen atom) | 101.5 |
| C-H | C[CH]C=CCC(C)C + [H] (hydrogen atom) | 84.8 |
| C-H | CC[C]=CCC(C)C + [H] (hydrogen atom) | 108.3 |
| C-H | CCC=[C]CC(C)C + [H] (hydrogen atom) | 108.2 |
| C-H | CCC=C[CH]C(C)C + [H] (hydrogen atom) | 85.9 |
| C-H | CCC=CC[C](C)C + [H] (hydrogen atom) | 97.3 |
| C-H | [CH2]C(C)CC=CCC + [H] (hydrogen atom) | 101.6 |

C#CC1CCCNCC1

| bond | radicals formed | bond dissociation enthalpy (kcal/mol) |
| --- | --- | --- |
| C-C | [C]#C + [CH]1CCCNCC1 | 121.2 |
| C-H | [C]#CC1CCCNCC1 + [H] (hydrogen atom) | 133.0 |
| C-H | C#C[C]1CCCNCC1 + [H] (hydrogen atom) | 84.2 |
| C-H | C#CC1[CH]CCNCC1 + [H] (hydrogen atom) | 97.1 |
| C-H | C#CC1C[CH]CNCC1 + [H] (hydrogen atom) | 95.7 |
| C-H | C#CC1CC[CH]NCC1 + [H] (hydrogen atom) | 89.4 |
| N-H | C#CC1CCC[N]CC1 + [H] (hydrogen atom) | 93.9 |
| C-H | C#CC1C[CH]NCCC1 + [H] (hydrogen atom) | 89.1 |
| C-H | C#CC1[CH]CNCCC1 + [H] (hydrogen atom) | 97.6 |

OCc1cncc(F)c1

| bond | radicals formed | bond dissociation enthalpy (kcal/mol) |
| --- | --- | --- |
| C-O | [OH] (hydroxyl radical) + [CH2]c1cncc(F)c1 | 81.2 |
| C-C | [CH2]O + Fc1c[c]cnc1 | 99.5 |
| C-F | OCc1c[c]cnc1 + [F] (fluorine atom) | 125.4 |
| O-H | [O]Cc1cncc(F)c1 + [H] (hydrogen atom) | 105.4 |
| C-H | O[CH]c1cncc(F)c1 + [H] (hydrogen atom) | 82.5 |
| C-H | OCc1[c]ncc(F)c1 + [H] (hydrogen atom) | 107.8 |
| C-H | OCc1cn[c]c(F)c1 + [H] (hydrogen atom) | 108.3 |
| C-H | OCc1[c]c(F)cnc1 + [H] (hydrogen atom) | 115.5 |

O=C1OC(F)CC1Br

| bond | radicals formed | bond dissociation enthalpy (kcal/mol) |
| --- | --- | --- |
| C-F | O=C1O[CH]CC1Br + [F] (fluorine atom) | 116.9 |
| C-Br | O=C1[CH]CC(F)O1 + [Br] (bromine atom) | 61.0 |
| C-H | O=C1O[C](F)CC1Br + [H] (hydrogen atom) | 101.9 |
| C-H | O=C1OC(F)[CH]C1Br + [H] (hydrogen atom) | 99.2 |
| C-H | O=C1OC(F)C[C]1Br + [H] (hydrogen atom) | 91.4 |

CC(=O)NCOCCl

| bond | radicals formed | bond dissociation enthalpy (kcal/mol) |
| --- | --- | --- |
| C-C | [CH3] (methyl radical) + O=[C]NCOCCl | 89.3 |
| C-N | C[C]=O (acetyl radical) + [NH]COCCl | 95.9 |
| C-N | CC([NH])=O + [CH2]OCCl | 97.3 |
| C-O | [CH2]NC(C)=O + [O]CCl | 82.6 |
| C-O | CC(=O)NC[O] + [CH2]Cl | 86.6 |
| C-Cl | [CH2]OCNC(C)=O + [Cl] (chlorine atom) | 84.8 |
| C-H | [CH2]C(=O)NCOCCl + [H] (hydrogen atom) | 98.7 |
| N-H | CC(=O)[N]COCCl + [H] (hydrogen atom) | 108.9 |
| C-H | CC(=O)N[CH]OCCl + [H] (hydrogen atom) | 96.5 |
| C-H | CC(=O)NCO[CH]Cl + [H] (hydrogen atom) | 98.1 |

c1nncc2c1CCC2

| bond | radicals formed | bond dissociation enthalpy (kcal/mol) |
| --- | --- | --- |
| C-H | [c]1nncc2c1CCC2 + [H] (hydrogen atom) | 108.3 |
| C-H | [CH]1CCc2cnncc21 + [H] (hydrogen atom) | 87.7 |
| C-H | [CH]1Cc2cnncc2C1 + [H] (hydrogen atom) | 97.2 |